# Binding of pairs of molecules, computed (isolated molecules, best geometry found, against the relaxed molecules far apart, machine-learned potential, ±0.4 kJ/mol)

pair,energy gained on contact (kJ/mol)
CC(=O)NO with CSC,31.8
C/C(CF)=N/O with c1ccccc1,18.2
O=S(=O)(O)CBr with CC,13.6
CC(=O)N(C)C with N,21.1
[SiH3]CCl with CO,18.4
N#C/C=C/CO with COC,35.0
C=CC1CC1 with Oc1ccccc1,19.6
C[SiH2][Si](C)(C)C with CNC,15.3

19
CC(=O)NO and CSC, energy gained on contact 31.8 kJ/mol
C -1.292 -2.685 -0.553
C -1.151 -1.431 -1.362
O -1.204 -1.389 -2.586
N -1.008 -0.286 -0.651
O -0.706 0.839 -1.424
H -0.547 -3.401 -0.890
H -1.173 -2.502 0.513
H -2.276 -3.110 -0.736
H -0.509 -0.265 0.235
H -0.780 0.461 -2.324
C 0.149 2.232 1.636
S 0.959 0.636 1.846
C 2.209 0.799 0.559
H 0.848 3.037 1.850
H -0.673 2.276 2.346
H -0.240 2.331 0.625
H 2.776 -0.128 0.535
H 1.736 0.962 -0.408
H 2.882 1.622 0.790

24
C/C(CF)=N/O and c1ccccc1, energy gained on contact 18.2 kJ/mol
C 2.302 -1.921 2.038
C 0.940 -1.350 1.831
C -0.227 -1.868 2.617
F 0.181 -2.897 3.451
N 0.800 -0.416 0.970
O -0.542 -0.004 0.918
H 2.612 -1.805 3.076
H 2.307 -2.988 1.820
H 3.007 -1.411 1.387
H -0.999 -2.249 1.950
H -0.658 -1.078 3.230
H -0.532 0.656 0.215
C -0.198 2.528 -1.296
C 0.618 1.538 -1.837
C 0.049 0.458 -2.505
C -1.333 0.366 -2.630
C -2.149 1.354 -2.088
C -1.582 2.436 -1.421
H 0.243 3.365 -0.772
H 1.690 1.599 -1.723
H 0.682 -0.316 -2.914
H -1.774 -0.477 -3.142
H -3.224 1.279 -2.179
H -2.215 3.202 -0.997

17
O=S(=O)(O)CBr and CC, energy gained on contact 13.6 kJ/mol
O 0.824 -0.837 3.531
S 0.485 -0.245 2.289
O 1.262 0.792 1.707
O 0.347 -1.420 1.252
C -1.196 0.301 2.461
Br -1.929 0.948 0.808
H 0.468 -1.069 0.356
H -1.191 1.111 3.183
H -1.789 -0.537 2.808
C -0.171 0.459 -2.750
C 0.846 -0.221 -1.844
H 0.141 1.474 -2.987
H -0.287 -0.082 -3.687
H -1.148 0.514 -2.273
H 0.527 -1.239 -1.603
H 0.990 0.353 -0.926
H 1.820 -0.302 -2.324